Conformers, calculated (isolated molecules, atoms numbered as in the SMILES, hydrogens last, from a machine-learned potential, ±0.1 kcal/mol):

**CC(=O)N[C@@H]1NC(=O)[C@H]1[N+](=O)[O-]**

conformer: shape, energy above the lowest (kcal/mol)
1: C1-C2-N4-C5 -175°; C2-N4-C5-N6 58°; C7-C9-N10-O11 65°, 0.00
2: C1-C2-N4-C5 -176°; C2-N4-C5-N6 -176°; C7-C9-N10-O11 56°, 0.27
3: C1-C2-N4-C5 3°; C2-N4-C5-N6 -137°; C7-C9-N10-O11 65°, 2.06

**c1occ2c1CCC[C@@H]1CCCC[C@@H]1C2**

1: C8 on C9 axial; C15 on C14 equatorial, 0.00
2: C8 on C9 equatorial; C15 on C14 axial, 2.23
3: C8 on C9 equatorial; C15 on C14 axial, 4.30
4: differs in other angles, 5.44
5: C8 on C9 axial; C15 on C14 equatorial, 7.71

**c1cc(Cc2ccnc3c2CSCC3)ncn1**

1: C2-C3-C4-C5 -9°; C3-C4-C5-C6 108°, 0.00
2: C2-C3-C4-C5 43°; C3-C4-C5-C6 -114°, 0.05
3: C2-C3-C4-C5 -34°; C3-C4-C5-C6 111°, 0.09
4: C2-C3-C4-C5 -51°; C3-C4-C5-C6 110°, 0.47

**CC[C@@]1(Cl)CN[C@H](NC(=O)n2ncnn2)C1**

1: C1-C2-C3-Cl4 -57°; N6-C7-N8-C9 66°; C7-N8-C9-O10 3°; N8-C9-N11-N12 -179°, 0.00
2: C1-C2-C3-Cl4 64°; N6-C7-N8-C9 167°; C7-N8-C9-O10 -2°; N8-C9-N11-N12 0°, 0.24
3: C1-C2-C3-Cl4 -64°; N6-C7-N8-C9 166°; C7-N8-C9-O10 -3°; N8-C9-N11-N12 0°, 0.24
4: C1-C2-C3-Cl4 -64°; N6-C7-N8-C9 116°; C7-N8-C9-O10 8°; N8-C9-N11-N12 -176°, 0.37
5: C1-C2-C3-Cl4 -62°; N6-C7-N8-C9 171°; C7-N8-C9-O10 2°; N8-C9-N11-N12 -179°, 1.71